Computed electron affinities of radicals (gas phase, 298.15 K, from a machine-learned potential, ±0.5 kcal/mol):

radical: anion; electron affinity (kcal/mol)
- [CH2]C(=O)c1coc(N)n1: [CH2-]C(=O)c1coc(N)n1; 44.9
- CC(=O)c1coc([NH])n1: CC(=O)c1coc([NH-])n1; 55.6